Geometry, calculated (isolated molecules, Å, at the energy minimum)

19
C7H7NO4
H 2.6003 4.5528 0.7985
O -1.4917 -0.7743 -1.5813
H -2.9916 -2.7090 -0.8611
H 3.3249 2.9637 1.1567
C 2.4031 3.5409 1.1315
H -1.6487 -3.3159 -1.8307
C 1.4352 2.8915 0.1983
H 1.9896 3.5462 2.1376
O -1.1061 -2.3825 -0.0590
O 1.1739 1.6049 0.6228
N -2.2109 -5.5094 0.3665
H -0.1149 1.3588 -0.9948
C 0.0108 -0.3743 0.2392
O 0.9381 3.3706 -0.7766
C -0.9298 -1.1426 -0.5813
C 0.3028 0.8740 -0.1246
C -2.0126 -3.1821 -0.8139
C -2.1123 -4.4772 -0.1421
H 0.4398 -0.8360 1.1144

Structure: CC(=O)O/C=C/C(=O)OCC#N